Calculated vibrations (isolated molecules, harmonic)

**C[C@@H](c1ccnnn1)c1nncc([C@@](C)(N)NO)n1, C10H14N8O**

Harmonic vibrations (cm^-1): 18, 39, 43, 64, 104, 111, 135, 168, 200, 228, 234, 245, 252, 274, 278, 301, 323, 337, 354, 376, 391, 398, 466, 492, 536, 579, 582, 625, 665, 688, 707, 733, 809, 820, 844, 862, 879, 902, 908, 948, 957, 964, 994, 1008, 1019, 1022, 1035, 1059, 1062, 1077, 1088, 1114, 1115, 1158, 1168, 1174, 1244, 1265, 1292, 1304, 1325, 1342, 1348, 1380, 1395, 1410, 1412, 1432, 1444, 1485, 1497, 1506, 1509, 1518, 1572, 1579, 1590, 1610, 1670, 3047, 3049, 3096, 3129, 3133, 3144, 3144, 3193, 3212, 3229, 3458, 3498, 3585, 3836
Zero-point energy: 681 kJ/mol
Entropy at 298.15 K (vibrations below 60 cm^-1 counted as 60): 559.7 J/(mol K)
Rotational constants (GHz): 0.665, 0.251, 0.217

**C[C@@H](c1ccnnn1)c1nncc([C@](C)(N)NO)n1, C10H14N8O**

Harmonic vibrations (cm^-1): 12, 17, 21, 48, 95, 127, 142, 161, 206, 224, 239, 251, 254, 267, 287, 310, 331, 341, 354, 395, 420, 465, 470, 534, 566, 609, 620, 674, 683, 686, 705, 722, 812, 819, 842, 855, 878, 882, 923, 951, 960, 968, 995, 1008, 1010, 1012, 1039, 1051, 1078, 1096, 1098, 1110, 1120, 1164, 1172, 1185, 1214, 1255, 1272, 1296, 1304, 1364, 1376, 1395, 1406, 1414, 1430, 1437, 1453, 1477, 1498, 1499, 1504, 1513, 1576, 1583, 1596, 1613, 1654, 3037, 3055, 3081, 3118, 3134, 3140, 3155, 3192, 3208, 3232, 3448, 3496, 3584, 3590
Zero-point energy: 681 kJ/mol
Entropy at 298.15 K (vibrations below 60 cm^-1 counted as 60): 555.8 J/(mol K)
Rotational constants (GHz): 0.595, 0.255, 0.230

**C[C@@H](c1ccoc1)[C@@]1(C(=O)O)COCC[C@@H]1Cc1ccccc1, C19H22O4**

Harmonic vibrations (cm^-1): 24, 27, 38, 48, 64, 69, 82, 114, 138, 155, 182, 190, 208, 224, 244, 281, 298, 319, 329, 341, 369, 411, 416, 429, 450, 489, 513, 547, 584, 613, 617, 622, 629, 641, 684, 705, 712, 730, 744, 768, 777, 813, 838, 847, 859, 865, 869, 888, 918, 931, 945, 962, 986, 987, 1004, 1011, 1019, 1032, 1039, 1050, 1058, 1069, 1082, 1098, 1110, 1121, 1134, 1148, 1171, 1175, 1191, 1198, 1210, 1214, 1220, 1236, 1251, 1260, 1293, 1301, 1316, 1329, 1337, 1347, 1353, 1358, 1364, 1374, 1389, 1398, 1405, 1415, 1430, 1433, 1486, 1489, 1492, 1500, 1508, 1509, 1511, 1532, 1542, 1632, 1632, 1653, 1782, 2969, 2987, 3012, 3029, 3048, 3056, 3071, 3086, 3109, 3118, 3122, 3129, 3138, 3160, 3171, 3184, 3194, 3206, 3253, 3275, 3290, 3758
Zero-point energy: 994 kJ/mol
Entropy at 298.15 K (vibrations below 60 cm^-1 counted as 60): 620.1 J/(mol K)
Rotational constants (GHz): 0.533, 0.150, 0.141

**C[C@@H](c1ccsc1)n1cc(C(F)(F)S(=O)(=O)[C@@H]2CCCCN2)nn1, C14H18F2N4O2S2**

Harmonic vibrations (cm^-1): 8, 19, 32, 37, 48, 55, 80, 88, 123, 150, 159, 186, 201, 231, 236, 252, 254, 267, 275, 287, 312, 328, 345, 364, 391, 410, 448, 462, 467, 489, 510, 523, 561, 586, 600, 633, 669, 684, 703, 710, 726, 737, 774, 806, 811, 834, 841, 851, 861, 890, 899, 906, 930, 936, 946, 954, 1008, 1046, 1050, 1062, 1076, 1078, 1090, 1102, 1115, 1124, 1144, 1157, 1167, 1175, 1192, 1198, 1209, 1239, 1246, 1250, 1276, 1281, 1300, 1324, 1348, 1350, 1365, 1366, 1374, 1390, 1394, 1400, 1410, 1414, 1434, 1456, 1477, 1488, 1496, 1498, 1499, 1505, 1507, 1512, 1586, 1598, 2948, 2952, 3028, 3044, 3047, 3065, 3080, 3086, 3095, 3098, 3122, 3131, 3139, 3210, 3251, 3257, 3290, 3531
Zero-point energy: 856 kJ/mol
Entropy at 298.15 K (vibrations below 60 cm^-1 counted as 60): 654.9 J/(mol K)
Rotational constants (GHz): 0.403, 0.113, 0.101

**C[C@@H](c1ccsc1)n1cc(C(F)(F)S(=O)(=O)[C@H]2CCCCN2)nn1, C14H18F2N4O2S2**

Harmonic vibrations (cm^-1): 3, 14, 37, 46, 51, 77, 85, 112, 126, 141, 164, 184, 198, 222, 237, 243, 256, 260, 264, 275, 299, 340, 345, 372, 389, 395, 453, 461, 469, 490, 519, 546, 564, 592, 620, 630, 671, 682, 699, 702, 712, 716, 736, 766, 811, 823, 835, 842, 852, 889, 897, 898, 918, 931, 933, 939, 1007, 1044, 1053, 1058, 1072, 1077, 1081, 1102, 1111, 1120, 1128, 1157, 1178, 1182, 1188, 1191, 1220, 1231, 1237, 1254, 1281, 1289, 1307, 1319, 1344, 1345, 1368, 1371, 1378, 1390, 1398, 1402, 1420, 1420, 1437, 1451, 1480, 1484, 1490, 1495, 1502, 1515, 1516, 1523, 1580, 1595, 2994, 3036, 3046, 3054, 3061, 3073, 3086, 3087, 3094, 3096, 3109, 3143, 3154, 3204, 3252, 3254, 3292, 3556
Zero-point energy: 856 kJ/mol
Entropy at 298.15 K (vibrations below 60 cm^-1 counted as 60): 650.1 J/(mol K)
Rotational constants (GHz): 0.329, 0.176, 0.134

**C[C@@H](c1cn(C)nn1)S(=O)(=O)[C@H]1CCCO1, C9H15N3O3S**

Harmonic vibrations (cm^-1): 27, 33, 50, 61, 78, 84, 127, 151, 190, 212, 225, 244, 255, 268, 294, 323, 372, 394, 443, 528, 592, 606, 657, 669, 698, 718, 739, 770, 794, 828, 870, 908, 944, 958, 962, 982, 1034, 1052, 1053, 1070, 1080, 1100, 1115, 1124, 1158, 1169, 1176, 1215, 1226, 1235, 1260, 1272, 1292, 1299, 1315, 1328, 1342, 1350, 1357, 1396, 1408, 1412, 1452, 1492, 1492, 1500, 1501, 1506, 1509, 1528, 1529, 1590, 3052, 3058, 3066, 3073, 3080, 3096, 3098, 3129, 3136, 3139, 3145, 3147, 3148, 3178, 3289
Zero-point energy: 663 kJ/mol
Entropy at 298.15 K (vibrations below 60 cm^-1 counted as 60): 538.8 J/(mol K)
Rotational constants (GHz): 0.841, 0.323, 0.292